Calculated proton affinities (gas phase, 298.15 K, ±2 kJ/mol)

NCc1cc(=O)c2ccccc2o1:

ion formed: atom; proton affinity (kJ/mol)
[NH3+]Cc1cc(=O)c2ccccc2o1: N; 887.2

Nc1cc(=O)c2ccccc2o1:

[NH3+]c1cc(=O)c2ccccc2o1: N; 812.8

O=c1cc(-c2ccncc2)oc2ccccc12:

O=c1cc(-c2cc[nH+]cc2)oc2ccccc12: N; 929.6

O=c1cc(B(O)O)oc2ccccc12:

O=c1cc(B(O)[OH2+])oc2ccccc12: O; 738.9